## Geometry, calculated (gas phase, Å, at the energy minimum)

21
C7H11NO2
H -1.169 -0.189 2.216
H 0.305 -1.395 0.685
H -0.724 -0.594 -1.482
C -1.604 1.491 0.978
H -2.489 1.736 1.558
H 2.281 -0.130 -1.205
C 0.133 -0.101 -1.016
C 1.420 -0.618 -1.665
O 0.155 2.994 0.701
N -0.513 2.363 1.508
H -2.021 -0.565 0.726
H 1.756 -4.317 -1.332
H 0.926 0.218 0.955
C 0.109 -0.340 0.487
C 1.568 -2.067 -1.541
H -1.735 1.775 -0.061
C -1.212 0.033 1.151
H 0.056 0.966 -1.230
H 1.434 -0.351 -2.722
O -0.337 2.357 2.716
C 1.661 -3.264 -1.427
SMILES: C#CCCCCC[N+](=O)[O-]

33
C11H22
H 1.912 -0.199 0.086
H 2.756 0.279 -5.232
C 1.082 0.078 -0.571
H 0.532 0.406 2.088
H -0.177 1.738 1.198
C 1.175 -0.718 -1.864
H -2.993 0.334 0.611
C 2.703 -0.792 -5.079
H 0.348 -0.443 -2.525
H -0.350 -1.199 0.383
H -1.966 -1.570 1.894
H -2.683 2.007 1.087
C -1.468 1.444 3.501
C 2.588 -1.306 -3.856
C -0.236 -0.134 0.163
H -3.712 0.976 2.085
H 1.206 1.142 -0.791
H -2.362 1.384 4.124
H -0.924 -1.252 3.285
C 2.495 -0.498 -2.601
H -1.058 0.136 -0.505
C -2.816 0.990 1.463
H 1.055 -1.783 -1.645
H 2.534 -2.384 -3.741
C -1.798 -0.898 2.736
H -1.329 2.485 3.207
H 2.610 0.561 -2.841
H -2.663 -0.970 3.396
C -1.600 0.545 2.273
C -0.314 0.680 1.447
H -0.612 1.147 4.109
H 2.750 -1.422 -5.956
H 3.318 -0.765 -1.931
SMILES: C=CCCCCCC(C)(C)C

25
C8H15NO
C 1.297 -0.456 -0.714
H 3.213 0.142 0.086
H -1.290 -0.602 2.062
H -0.880 -2.073 0.159
H -3.477 -0.449 -0.079
C 2.233 0.581 -0.111
C -2.541 -0.765 0.372
H -0.558 -1.590 -2.321
C -2.229 -0.334 1.594
H -0.444 0.769 -0.402
H 1.101 -1.210 0.048
C -1.035 -0.879 -1.641
H 1.663 2.767 2.372
C -0.010 0.161 -1.199
H -2.897 0.312 2.147
H -1.830 -0.390 -2.208
H -2.250 -2.472 -0.862
C -1.662 -1.641 -0.467
O 1.144 0.360 2.017
C 1.712 1.085 1.221
H 1.796 -0.956 -1.546
H 2.410 2.991 0.825
H 0.207 0.837 -2.031
N 1.942 2.398 1.481
H 2.384 1.414 -0.801
SMILES: C=CCCCCCC(N)=O